**Calculated bond dissociation enthalpy by substituent (isolated molecules, 298.15 K, ±2 kJ/mol)**

substituent: molecule; product; bond dissociation enthalpy (kJ/mol)
- vinyl: C=CCCCCF; C=CCCC[CH]F + [H]; 415
- cyclopropyl: FCCCCC1CC1; F[CH]CCCC1CC1 + [H]; 415
- phenyl: FCCCCc1ccccc1; F[CH]CCCc1ccccc1 + [H]; 416
- cyano: N#CCCCCF; N#CCCC[CH]F + [H]; 416
- acetyl: CC(=O)CCCCF; CC(=O)CCC[CH]F + [H]; 416
- chloro: FCCCCCl; F[CH]CCCCl + [H]; 416
- trifluoromethyl: FCCCCC(F)(F)F; F[CH]CCCC(F)(F)F + [H]; 416
- dimethylamino: CN(C)CCCCF; CN(C)CCC[CH]F + [H]; 416
- tert-butyl: CC(C)(C)CCCCF; CC(C)(C)CCC[CH]F + [H]; 416
- isopropyl: CC(C)CCCCF; CC(C)CCC[CH]F + [H]; 417
- ethyl: CCCCCCF; CCCCC[CH]F + [H]; 417
- methyl: CCCCCF; CCCC[CH]F + [H]; 417
- hydroxy: OCCCCF; OCCC[CH]F + [H]; 417
- methylsulfonyl: CS(=O)(=O)CCCCF; CS(=O)(=O)CCC[CH]F + [H]; 417
- bromo: FCCCCBr; F[CH]CCCBr + [H]; 417
- fluoro: FCCCCF; F[CH]CCCF + [H]; 417
- carboxy: O=C(O)CCCCF; O=C(O)CCC[CH]F + [H]; 417
- methoxycarbonyl: COC(=O)CCCCF; COC(=O)CCC[CH]F + [H]; 418
- acetoxy: CC(=O)OCCCCF; CC(=O)OCCC[CH]F + [H]; 418
- carbamoyl: NC(=O)CCCCF; NC(=O)CCC[CH]F + [H]; 418

- methylthio: CSCC(=O)COP(=O)(O)O; CSCC(=O)[CH]OP(=O)(O)O + [H]; 368
- methoxy: COCC(=O)COP(=O)(O)O; COCC(=O)[CH]OP(=O)(O)O + [H]; 372
- ethyl: CCCC(=O)COP(=O)(O)O; CCCC(=O)[CH]OP(=O)(O)O + [H]; 373
- H: CC(=O)COP(=O)(O)O; CC(=O)[CH]OP(=O)(O)O + [H]; 374
- methoxycarbonyl: COC(=O)CC(=O)COP(=O)(O)O; COC(=O)CC(=O)[CH]OP(=O)(O)O + [H]; 374
- methyl: CCC(=O)COP(=O)(O)O; CCC(=O)[CH]OP(=O)(O)O + [H]; 375
- hydroxy: O=C(CO)COP(=O)(O)O; O=C([CH]OP(=O)(O)O)CO + [H]; 377

- isopropyl: CC(C)c1cccnc1OS(C)(=O)=O; CC(C)c1[c]ccnc1OS(C)(=O)=O + [H]; 469
- methylthio: CSc1cccnc1OS(C)(=O)=O; CSc1[c]ccnc1OS(C)(=O)=O + [H]; 470
- vinyl: C=Cc1cccnc1OS(C)(=O)=O; C=Cc1[c]ccnc1OS(C)(=O)=O + [H]; 470
- H: CS(=O)(=O)Oc1ccccn1; CS(=O)(=O)Oc1c[c]ccn1 + [H]; 473
- amino: CS(=O)(=O)Oc1ncccc1N; CS(=O)(=O)Oc1ncc[c]c1N + [H]; 475
- ethynyl: C#Cc1cccnc1OS(C)(=O)=O; C#Cc1[c]ccnc1OS(C)(=O)=O + [H]; 478
- hydroxy: CS(=O)(=O)Oc1ncccc1O; CS(=O)(=O)Oc1ncc[c]c1O + [H]; 482
- carbamoyl: CS(=O)(=O)Oc1ncccc1C(N)=O; CS(=O)(=O)Oc1ncc[c]c1C(N)=O + [H]; 483